## Electron affinities of radicals, computed (isolated molecules, 298.15 K, ±0.5 kcal/mol)

radical	anion	electron affinity (kcal/mol)
[NH]Cc1ccc(O)o1	[NH-]Cc1ccc(O)o1	22.6
NCc1ccc([O])o1	NCc1ccc([O-])o1	42.0
[NH]C(=O)CCCBr	[NH-]C(=O)CCCBr	71.3